**Bonds broken and formed, calculated (isolated molecules, 298.15 K, bond dissociation enthalpies in kJ/mol, ±2 kJ/mol)**

Clc1ccno1 + ClCl (chlorine) -> Clc1cnoc1Cl + Cl (hydrogen chloride): ΔH -99.1 kJ/mol
  broken: C-H in Clc1ccno1 512.8, Cl-Cl in ClCl (chlorine) 242.0
  formed: C-Cl in Clc1cnoc1Cl 422.8, H-Cl in Cl (hydrogen chloride) 431.1

O=C(O)C1CC(Cl)CCC1=O + [H][H] (hydrogen) -> Cl (hydrogen chloride) + O=C(O)C1CCCCC1=O: ΔH -55.2 kJ/mol
  broken: Cl-C in O=C(O)C1CC(Cl)CCC1=O 357.4, H-H in [H][H] (hydrogen) 435.4
  formed: Cl-H in Cl (hydrogen chloride) 431.1, C-H in O=C(O)C1CCCCC1=O 416.9

CS(=O)(=O)CNC(=O)CS(C)(=O)=O + OO (hydrogen peroxide) -> CS(=O)(=O)CC(=O)NCO + CS(=O)(=O)O: ΔH -279.0 kJ/mol
  broken: C-S in CS(=O)(=O)CNC(=O)CS(C)(=O)=O 277.1, O-O in OO (hydrogen peroxide) 209.5
  formed: C-O in CS(=O)(=O)CC(=O)NCO 387.3, S-O in CS(=O)(=O)O 378.3

CS(=O)(=O)[SiH2]OCc1ccc(N)cc1 + [H][H] (hydrogen) -> CO[SiH2]S(C)(=O)=O + Nc1ccccc1 (aniline): ΔH -13.9 kJ/mol
  broken: C-C in CS(=O)(=O)[SiH2]OCc1ccc(N)cc1 437.9, H-H in [H][H] (hydrogen) 435.4
  formed: C-H in CO[SiH2]S(C)(=O)=O 411.7, C-H in Nc1ccccc1 (aniline) 475.5

COC(O)(COc1ccccc1)P(C)C + O (water) -> OCOc1ccccc1 + COC(O)P(C)C: ΔH 36.6 kJ/mol
  broken: C-C in COC(O)(COc1ccccc1)P(C)C 338.0, O-H in O (water) 496.4
  formed: C-O in OCOc1ccccc1 410.2, C-H in COC(O)P(C)C 387.6